# Geometry (calculated, gas phase, Å, at the energy minimum)

24
C9H13NO
H -2.586 -1.720 2.171
H 1.670 -1.631 -0.930
H 2.705 0.136 -3.069
H -0.371 -0.250 -1.059
H -2.888 1.608 1.456
C -1.617 -1.222 2.152
H 1.585 1.978 -1.805
C 1.753 -0.059 -2.582
C -0.490 0.891 1.405
H 1.305 1.651 0.696
N 0.168 -2.830 1.118
C 0.459 1.008 0.470
C -1.728 0.054 1.315
H 2.639 -0.184 -0.587
H 1.155 -0.710 -3.218
C 0.531 0.324 -0.846
C 1.772 -0.567 -1.125
C 0.932 1.153 -2.093
H 0.133 1.535 -2.725
H -0.381 1.423 2.344
H -1.348 -0.966 3.177
C -0.619 -2.130 1.595
O -2.850 0.737 1.859
H -1.928 -0.231 0.280
SMILES: N#CC[C@@H](O)/C=C\C1CCC1

19
C6H7F3O3
C 0.077 -0.971 -0.718
F 2.233 -0.722 -1.658
C -0.007 0.796 0.891
C 0.055 1.327 -0.540
H 1.080 1.613 -0.789
H 0.586 1.405 1.571
C 1.200 -1.567 -1.543
C -1.435 0.777 1.376
H -2.810 1.933 1.891
O -2.112 -0.205 1.528
F 1.658 -2.686 -0.965
F 0.802 -1.881 -2.773
O -0.369 0.225 -1.334
H 1.620 -0.607 0.770
H -0.745 -1.686 -0.723
O -1.891 2.024 1.610
H 0.140 -1.315 1.438
H -0.616 2.158 -0.737
C 0.534 -0.618 0.706
SMILES: O=C(O)[C@@H]1CO[C@@H](C(F)(F)F)C1

34
C13H12ClF2N5O
C 1.708 -0.846 1.379
C -0.040 -0.248 -1.705
C 0.524 1.889 -2.598
H -1.316 0.868 -3.038
N -3.725 0.869 2.507
H -1.911 -1.200 -2.223
C -1.527 1.029 1.687
H 3.775 -1.164 -0.440
H -4.957 2.329 1.702
H 2.154 -1.621 2.000
C -0.378 0.832 -2.504
N -0.197 0.643 1.588
C -2.490 0.406 2.502
O -0.265 -1.385 2.624
N 1.685 1.921 -1.978
C 1.992 0.868 -1.212
C 2.989 -1.916 -0.505
H 2.335 0.046 1.436
F -0.465 -2.545 -2.006
H 3.266 -2.747 0.140
C 0.333 -0.577 1.946
N -3.075 2.539 0.940
C 1.182 -0.248 -1.017
F -1.438 -1.545 -0.325
C 1.636 -1.349 -0.078
H 2.954 0.931 -0.717
C -3.956 1.926 1.716
H 2.947 -2.275 -1.532
Cl 0.115 3.247 -3.579
N -1.829 2.073 0.925
H 0.911 -2.159 -0.103
H 0.335 1.228 0.961
C -1.029 -1.373 -1.610
H -2.241 -0.443 3.118
SMILES: C[C@@H](CC(=O)Nc1cncnn1)c1cnc(Cl)cc1C(F)F

33
C14H15NO3
H -0.658 -2.766 0.568
O 1.384 -5.632 -2.607
H 0.291 -0.096 -2.645
C 0.312 -3.645 -1.113
C -0.233 -2.580 -0.407
C 0.292 -1.089 -2.221
H -1.643 0.296 -0.828
H -0.910 3.634 0.684
H 0.594 1.334 2.043
C -1.518 1.033 1.783
C 0.112 1.051 0.016
H -0.400 4.863 2.792
H 1.269 -1.994 -3.918
C 0.844 -3.404 -2.368
N 1.415 -4.524 -3.124
O 1.885 -4.283 -4.226
C -0.178 3.186 1.344
H 2.013 3.310 1.602
C 1.126 3.912 1.480
C 0.845 -2.139 -2.937
H 1.266 4.812 0.902
H -2.351 1.578 1.332
C -0.199 1.687 1.371
H 0.353 3.362 3.492
H -2.386 -0.893 1.163
C -0.848 -0.133 -0.203
O 0.950 1.429 -0.761
C -1.430 -0.374 1.189
H -0.737 -0.973 1.784
H -1.667 1.033 2.861
C -0.250 -1.294 -0.947
H 0.325 -4.645 -0.710
C 0.131 3.942 2.608
SMILES: O=C1[C@@H](c2ccc([N+](=O)[O-])cc2)CC[C@@H]1C1CC1